Geometry and vibrations of C#C[C@H]1CCC[C@H](C(F)(F)F)C1, C9H11F3, calculated (gas phase, Å, at the energy minimum)

23
C#C[C@H]1CCC[C@H](C(F)(F)F)C1
H -2.2867 -0.1923 0.8698
C -0.5218 1.2300 -0.7405
H -0.7956 -1.9942 1.4697
C 0.4797 0.0976 -0.9615
F 1.2886 1.0659 -2.9553
H 0.6906 -2.0108 -0.5256
C -1.3414 0.0836 1.3445
H -1.5711 2.1755 0.8861
H 0.0721 1.6977 1.2742
H 2.7965 -0.4924 3.0533
C -0.0367 -1.2142 -0.3761
C 0.8023 -0.0644 -2.4250
F -0.2757 -0.4017 -3.1495
H -1.5310 0.1998 2.4112
H -0.9571 -1.4985 -0.8906
H 1.4269 0.3534 -0.4794
H -0.1287 2.1605 -1.1482
C 1.9018 -0.6518 2.5047
C -0.3458 -1.0633 1.1199
H -1.4418 0.9993 -1.2840
C -0.8315 1.3874 0.7445
C 0.8845 -0.8495 1.8880
F 1.7218 -1.0175 -2.6299

Harmonic vibrations (cm^-1): 59, 74, 116, 156, 183, 246, 262, 294, 341, 384, 398, 455, 475, 552, 567, 577, 643, 651, 652, 713, 788, 816, 872, 890, 917, 927, 982, 1012, 1061, 1080, 1122, 1131, 1164, 1170, 1190, 1237, 1264, 1291, 1309, 1321, 1342, 1355, 1375, 1379, 1392, 1403, 1432, 1489, 1494, 1498, 1513, 2168, 3032, 3035, 3042, 3045, 3056, 3060, 3091, 3096, 3102, 3111, 3462
Zero-point energy: 116.2 kcal/mol
Entropy at 298.15 K (vibrations below 60 cm^-1 counted as 60): 431.7 J/(mol K)
Rotational constants (GHz): 1.534, 0.630, 0.556